Proton affinities, calculated (gas phase, 298.15 K, ±2 kJ/mol)

**C#Cc1cc(SC)on1**

| ion formed | atom | proton affinity (kJ/mol) |
| --- | --- | --- |
| C#Cc1cc(SC)o[nH+]1 | N | 880 |
| C#Cc1cc([SH+]C)on1 | S | 774 |

**CP(C)(=O)CC(F)(F)F**

| ion formed | atom | proton affinity (kJ/mol) |
| --- | --- | --- |
| CP(C)(=[OH+])CC(F)(F)F | O | 893 |

**C=CC(C=O)OC(C)=N**

| ion formed | atom | proton affinity (kJ/mol) |
| --- | --- | --- |
| C=CC(C=O)OC(C)=[NH2+] | N | 936 |
| C=CC(C=O)[OH+]C(C)=N | O | 798 |